**Computed proton affinities (gas phase, 298.15 K, ±0.02 eV)**

CC(=O)Sc1nnns1

ion formed: atom; proton affinity (eV)
- CC(=O)Sc1[nH+]nns1: N; 8.930
- CC(=O)Sc1n[nH+]ns1: N; 8.923
- CC(=O)Sc1nn[nH+]s1: N; 8.722

CC(=O)c1[nH]c(CN)nc1NCC(N)=O

- CC(=O)c1[nH]c(CN)[nH+]c1NCC(N)=O: N; 10.368
- CC(=O)c1[nH]c(CN)nc1[NH2+]CC(N)=O: N; 9.882
- CC(=[OH+])c1[nH]c(CN)nc1NCC(N)=O: O; 9.813
- CC(=O)c1[nH]c(C[NH3+])nc1NCC(N)=O: N; 9.636

CC(=O)c1[nH]cnc1F

- CC(=O)c1[nH]c[nH+]c1F: N; 9.134